**Computed reaction enthalpies from bond strengths (gas phase, 298.15 K, bond dissociation enthalpies in kJ/mol, ±1.9 kJ/mol)**

CC(C)CN=CCS + hydrogen fluoride, F → CC(C)CN=CCF + hydrogen sulfide, S
Broken: C-S in CC(C)CN=CCS 266, F-H in hydrogen fluoride, F 570
Formed: C-F in CC(C)CN=CCF 415, S-H in hydrogen sulfide, S 380
ΔH = 836 - 795 = 41 kJ/mol

CC=NCC1CC1 + bromine, BrBr → CC=NCBr + bromocyclopropane, BrC1CC1
Broken: C-C in CC=NCC1CC1 365, Br-Br in bromine, BrBr 192
Formed: C-Br in CC=NCBr 243, C-Br in bromocyclopropane, BrC1CC1 324
ΔH = 557 - 567 = -10 kJ/mol

CC=NCCN + hydrogen chloride, Cl → NCCCl + CC=N
Broken: C-N in CC=NCCN 321, Cl-H in hydrogen chloride, Cl 431
Formed: C-Cl in NCCCl 360, N-H in CC=N 373
ΔH = 752 - 733 = 19 kJ/mol

CC=NCN + hydrogen peroxide, OO → hydroxylamine, NO + CC=NCO
Broken: N-C in CC=NCN 322, O-O in hydrogen peroxide, OO 210
Formed: N-O in hydroxylamine, NO 266, C-O in CC=NCO 357
ΔH = 532 - 623 = -91 kJ/mol